## Bonds broken and formed, calculated (gas phase, 298.15 K, bond dissociation enthalpies in kcal/mol, ±0.5 kcal/mol)

OCC=CC1CC1 + ClCl (chlorine) → OCCl + ClC=CC1CC1; broken C-C in OCC=CC1CC1 97.0, Cl-Cl in ClCl (chlorine) 57.8; formed C-Cl in OCCl 83.2, C-Cl in ClC=CC1CC1 96.0; ΔH 154.8 - 179.2 = -24.4 kcal/mol